Conformers, computed (gas phase, atoms numbered as in the SMILES, hydrogens last, from a machine-learned potential, ±0.4 kJ/mol)

**CC(=O)[C@H]1Cc2cccc(/C=N/[C@H]3CC[C@@H](S(C)(=O)=O)O3)c2C1**

| conformer | shape | relative energy (kJ/mol) |
| --- | --- | --- |
| 1 | C1-C2-C4-C5 -177°; C9-C10-C11-N12 12°; C11-N12-C13-C14 -110°; C15-C16-S17-C18 175° | 0.0 |
| 2 | C1-C2-C4-C5 -173°; C9-C10-C11-N12 16°; C11-N12-C13-C14 -107°; C15-C16-S17-C18 178° | 2.5 |
| 3 | C1-C2-C4-C5 -177°; C9-C10-C11-N12 16°; C11-N12-C13-C14 -102°; C15-C16-S17-C18 178° | 6.6 |
| 4 | C1-C2-C4-C5 -59°; C9-C10-C11-N12 -173°; C11-N12-C13-C14 -110°; C15-C16-S17-C18 178° | 8.1 |
| 5 | C1-C2-C4-C5 -73°; C9-C10-C11-N12 -176°; C11-N12-C13-C14 -112°; C15-C16-S17-C18 174° | 8.2 |

**CC(=O)[C@H]1Cc2cccc(/C=N\[C@H]3CC[C@H](S(C)(=O)=O)O3)c2C1**

| conformer | shape | relative energy (kJ/mol) |
| --- | --- | --- |
| 1 | C1-C2-C4-C5 -177°; C9-C10-C11-N12 43°; C11-N12-C13-C14 151°; C15-C16-S17-C18 -170° | 0.0 |
| 2 | C1-C2-C4-C5 60°; C9-C10-C11-N12 -120°; C11-N12-C13-C14 126°; C15-C16-S17-C18 -171° | 1.0 |
| 3 | C1-C2-C4-C5 -60°; C9-C10-C11-N12 43°; C11-N12-C13-C14 152°; C15-C16-S17-C18 -171° | 1.6 |
| 4 | C1-C2-C4-C5 176°; C9-C10-C11-N12 -44°; C11-N12-C13-C14 -160°; C15-C16-S17-C18 -178° | 4.3 |
| 5 | C1-C2-C4-C5 -76°; C9-C10-C11-N12 -67°; C11-N12-C13-C14 -108°; C15-C16-S17-C18 -171° | 8.8 |

**O=[N+]([O-])c1ccc(C=C=CCCCl)cc1**

| conformer | shape | relative energy (kJ/mol) |
| --- | --- | --- |
| 1 | O1-N2-C4-C5 1°; C6-C7-C8-C9 4°; C9-C10-C11-C12 120°; C10-C11-C12-Cl13 -66° | 0.0 |
| 2 | O1-N2-C4-C5 -1°; C6-C7-C8-C9 -176°; C9-C10-C11-C12 -117°; C10-C11-C12-Cl13 -64° | 2.3 |
| 3 | O1-N2-C4-C5 1°; C6-C7-C8-C9 0°; C9-C10-C11-C12 120°; C10-C11-C12-Cl13 63° | 2.4 |
| 4 | O1-N2-C4-C5 -179°; C6-C7-C8-C9 1°; C9-C10-C11-C12 -111°; C10-C11-C12-Cl13 -177° | 3.6 |
| 5 | O1-N2-C4-C5 0°; C6-C7-C8-C9 1°; C9-C10-C11-C12 -115°; C10-C11-C12-Cl13 66° | 4.0 |

**C=CCC=N**

| conformer | shape | relative energy (kJ/mol) |
| --- | --- | --- |
| 1 | C1-C2-C3-C4 -114°; C2-C3-C4-N5 -116° | 0.0 |
| 2 | C1-C2-C3-C4 -109°; C2-C3-C4-N5 13° | 0.9 |
| 3 | C1-C2-C3-C4 -118°; C2-C3-C4-N5 126° | 2.2 |
| 4 | C1-C2-C3-C4 15°; C2-C3-C4-N5 -118° | 2.4 |
| 5 | C1-C2-C3-C4 -114°; C2-C3-C4-N5 -118° | 3.7 |